# Conformers of NC[C@H]1CN(c2ccccc2)CCO1, calculated (gas phase, atoms numbered as in the SMILES, hydrogens last, from a machine-learned potential, ±0.004 eV)

conformer: shape | relative energy (eV)
- 1: H15-N1-C2-C3 178°; N1-C2-C3-C4 176°; C4-N5-C6-C7 -56° | 0.000
- 2: H15-N1-C2-C3 52°; N1-C2-C3-C4 180°; C4-N5-C6-C7 -57° | 0.002
- 3: H15-N1-C2-C3 -62°; N1-C2-C3-C4 -60°; C4-N5-C6-C7 4° | 0.011
- 4: H15-N1-C2-C3 -62°; N1-C2-C3-C4 -61°; C4-N5-C6-C7 126° | 0.018
- 5: H15-N1-C2-C3 159°; N1-C2-C3-C4 62°; C4-N5-C6-C7 5° | 0.057